Conformers of CN(c1nn[nH]n1)[C@@]12CCCC[C@@H]1[C@@H]1[C@@H](NC[C@@H]1S(C)(=O)=O)S2 (computed, gas phase, atoms numbered as in the SMILES, hydrogens last, machine-learned potential, ±0.1 kcal/mol):

conformer  shape                                                                                                                   energy above the lowest (kcal/mol)
1          C1-N2-C3-N4 39°; C1-N2-C8-C9 -160°; C17-C18-S19-C20 67°; N2 on C8 axial; S23 on C8 equatorial; C14 on C13 axial         0.00
2          C1-N2-C3-N4 -142°; C1-N2-C8-C9 73°; C17-C18-S19-C20 77°; N2 on C8 equatorial; S23 on C8 axial; C14 on C13 equatorial    0.04
3          C1-N2-C3-N4 -142°; C1-N2-C8-C9 -160°; C17-C18-S19-C20 62°; N2 on C8 axial; S23 on C8 equatorial; C14 on C13 axial       0.10
4          C1-N2-C3-N4 -151°; C1-N2-C8-C9 79°; C17-C18-S19-C20 -175°; N2 on C8 equatorial; S23 on C8 axial; C14 on C13 equatorial  0.60
5          C1-N2-C3-N4 18°; C1-N2-C8-C9 46°; C17-C18-S19-C20 178°; N2 on C8 axial; S23 on C8 equatorial; C14 on C13 axial          1.13